Calculated reaction enthalpies from bond strengths (isolated molecules, 298.15 K, bond dissociation enthalpies in kcal/mol, from a machine-learned potential, ±0.6 kcal/mol)

[N-]=[N+]=Cc1ccc(C(N)=O)cc1 + methane (C) -> Cc1ccc(C=[N+]=[N-])cc1 + formamide (NC=O): ΔH 8.9 kcal/mol
  broken: C-C in [N-]=[N+]=Cc1ccc(C(N)=O)cc1 101.7, C-H in methane (C) 104.7
  formed: C-C in Cc1ccc(C=[N+]=[N-])cc1 103.7, C-H in formamide (NC=O) 93.8